Isomers (calculated, isolated molecules, 298.15 K)

C11H13NO2 (±0.01 eV)

isomer,ΔH relative to the lowest isomer listed (eV)
COC/C=C/C(=O)Cc1ccncc1,0.000
COC/C=C\C(=O)Cc1ccncc1,0.043

C11H15NO3 (±0.03 eV)

isomer,ΔH relative to the lowest isomer listed (eV)
N[C@H](Cc1ccccc1)C(=O)OCCO,0.000
CC(=O)N[C@H](CO)COc1ccccc1,0.090
CO[C@](O)(Cc1ccc(N)cc1)C(C)=O,0.235
CC(=O)CCC(=O)N(C)Cc1ccco1,0.551
CC(=O)OCOc1cccc(N(C)C)c1,0.555
CC(C)(C)N(Oc1ccccc1)C(=O)O,1.006

C16H28N2O2S (±0.013 eV)

isomer,ΔH relative to the lowest isomer listed (eV)
NS(=O)(=O)[C@]12CCC[C@H]1[C@@H]1CCCCC[C@@]12CNC1CC1,0.000
NS(=O)(=O)[C@]12CCC[C@@H]1[C@H]1CCCCC[C@@]12CNC1CC1,1.057
NS(=O)(=O)[C@]12CCC[C@@H]1[C@H]1CCCCC[C@]12CNC1CC1,1.172

C15H14O2 (±0.012 eV)

isomer,ΔH relative to the lowest isomer listed (eV)
COc1ccc([C@@H]2[C@H]3[C@H](c4ccco4)[C@@H]23)cc1,0.000
COc1ccc([C@H]2[C@H]3[C@H](c4ccco4)[C@@H]23)cc1,0.010